# Tautomers, computed (gas phase, 298.15 K, from a machine-learned potential, ±0.02 eV)

tautomer A	tautomer B	ΔH (A to B) (eV)	ΔG (A to B) (eV)	B at equilibrium (%)
CC#CC(O)=CCC(=O)S(C)=O	CC#CC(=O)CCC(=O)S(C)=O	-0.241	-0.272	>99
CC#CC(O)=CC=C(O)S(C)=O	CC#CC(=O)CCC(=O)S(C)=O	-0.556	-0.590	>99
CC#CC(=O)CC=C(O)S(C)=O	CC#CC(=O)CCC(=O)S(C)=O	-0.388	-0.383	>99
CC#CC(=O)CC=CO	CC#CC(=O)CCC=O	-0.440	-0.430	>99
CC#CC(O)=CCC=O	CC#CC(=O)CCC=O	-0.407	-0.390	>99
CC#CC(O)=CC=CO	CC#CC(=O)CCC=O	-0.511	-0.547	>99
C=C(O)C(O)=CCC(=O)C#N	CC(=O)C(=O)CCC(=O)C#N	-0.792	-0.839	>99
C=C(O)C(=O)CC=C(O)C#N	CC(=O)C(=O)CCC(=O)C#N	-0.446	-0.520	>99
C=C(O)C(=O)CCC(=O)C#N	CC(=O)C(=O)CCC(=O)C#N	-0.212	-0.258	>99
CC(=O)C(O)=CC=C(O)C#N	CC(=O)C(=O)CCC(=O)C#N	-0.121	-0.133	>99
C=C(O)C(O)=CC=C(O)C(F)F	CC(=O)C(=O)CCC(=O)C(F)F	-0.916	-0.979	>99
C=C(O)C(O)=CCC(O)=C(F)F	CC(=O)C(=O)CCC(=O)C(F)F	-1.469	-1.524	>99
C=C(O)C(=O)CCC(O)=C(F)F	CC(=O)C(=O)CCC(=O)C(F)F	-0.924	-0.979	>99
C=C(O)C(O)=CCC(=O)C(F)F	CC(=O)C(=O)CCC(=O)C(F)F	-0.794	-0.852	>99
CC(O)=CC(=O)CCC(O)C=N	CC(=O)CC(=O)CCC(=O)CN	-0.304	-0.394	>99
C=C(O)CC(=O)CCC(O)C=N	CC(=O)CC(=O)CCC(=O)CN	-0.811	-0.875	>99
C=C(O)CC(=O)CC=C(O)CN	CC(=O)CC(=O)CCC(=O)CN	-0.960	-1.009	>99
C=C(O)C=C(O)CCC(=O)CN	CC(=O)CC(=O)CCC(=O)CN	-0.727	-0.774	>99
C=C(O)CCC(=O)C(=O)O	CC(=O)CCC(=O)C(=O)O	-0.567	-0.608	>99
C=C(O)C=CC(=O)C(O)O	CC(=O)CCC(=O)C(=O)O	-1.433	-1.443	>99
CC(=O)C=CC(=O)C(O)O	CC(=O)CCC(=O)C(=O)O	-1.125	-1.106	>99
CC(O)=CCC(=O)C(=O)O	CC(=O)CCC(=O)C(=O)O	-0.447	-0.484	>99
C=C(O)CCC(O)C=O	CC(=O)CCC(=O)CO	-0.761	-0.781	>99
CC(=O)CCC(O)=CO	CC(=O)CCC(=O)CO	-0.498	-0.484	>99
CC(=O)CCC(O)C=O	CC(=O)CCC(=O)CO	-0.196	-0.218	>99
CC(O)=CCC(O)C=O	CC(=O)CCC(=O)CO	-0.559	-0.615	>99
CC(=O)CC=C(O)F	CC(=O)CCC(=O)F	-0.917	-0.959	>99
CC(O)=CCC(=O)F	CC(=O)CCC(=O)F	-0.485	-0.520	>99
CC(O)=CC=C(O)F	CC(=O)CCC(=O)F	-1.295	-1.345	>99
C=C(O)CC=C(O)F	CC(=O)CCC(=O)F	-1.542	-1.594	>99